# Conformers, computed (gas phase, atoms numbered as in the SMILES, hydrogens last, machine-learned potential, ±0.1 kcal/mol)

## COC(=O)[C@H]1CC[C@H](S(=O)(=O)NC2CCCCC2)[C@@H]1CO

conformer: shape | ΔE (kcal/mol)
- 1: C1-O2-C3-O4 -1°; O2-C3-C5-C6 164°; C7-C8-S9-O10 -60°; C8-S9-N12-C13 -105°; S9-N12-C13-C14 -84°; N12 on C13 equatorial; hydrogen bond O21-H···O11 2.02 Å | 0.00
- 2: C1-O2-C3-O4 1°; O2-C3-C5-C6 73°; C7-C8-S9-O10 72°; C8-S9-N12-C13 -69°; S9-N12-C13-C14 141°; N12 on C13 equatorial; hydrogen bond N12-H···O21 2.26 Å; hydrogen bond O21-H···O11 1.93 Å | 0.10
- 3: C1-O2-C3-O4 0°; O2-C3-C5-C6 157°; C7-C8-S9-O10 -69°; C8-S9-N12-C13 -88°; S9-N12-C13-C14 150°; N12 on C13 equatorial; hydrogen bond O21-H···O10 1.96 Å | 0.91
- 4: C1-O2-C3-O4 -1°; O2-C3-C5-C6 157°; C7-C8-S9-O10 61°; C8-S9-N12-C13 161°; S9-N12-C13-C14 -97°; N12 on C13 equatorial; hydrogen bond O21-H···O11 1.94 Å | 2.99
- 5: C1-O2-C3-O4 0°; O2-C3-C5-C6 -51°; C7-C8-S9-O10 -56°; C8-S9-N12-C13 97°; S9-N12-C13-C14 72°; N12 on C13 equatorial; hydrogen bond O21-H···O11 2.02 Å | 3.08

## COC(=O)[C@H]1CC[C@@H](S(=O)(=O)NC2CCCCC2)[C@@H]1CO

- 1: C1-O2-C3-O4 1°; O2-C3-C5-C6 85°; C7-C8-S9-O10 174°; C8-S9-N12-C13 108°; S9-N12-C13-C14 87°; N12 on C13 equatorial | 0.00
- 2: C1-O2-C3-O4 -4°; O2-C3-C5-C6 -174°; C7-C8-S9-O10 -60°; C8-S9-N12-C13 105°; S9-N12-C13-C14 168°; N12 on C13 equatorial | 1.15
- 3: C1-O2-C3-O4 1°; O2-C3-C5-C6 70°; C7-C8-S9-O10 -45°; C8-S9-N12-C13 72°; S9-N12-C13-C14 -123°; N12 on C13 equatorial; hydrogen bond N12-H···O21 2.01 Å | 1.67
- 4: C1-O2-C3-O4 0°; O2-C3-C5-C6 58°; C7-C8-S9-O10 51°; C8-S9-N12-C13 -94°; S9-N12-C13-C14 150°; N12 on C13 equatorial | 3.08
- 5: C1-O2-C3-O4 -1°; O2-C3-C5-C6 -164°; C7-C8-S9-O10 70°; C8-S9-N12-C13 67°; S9-N12-C13-C14 83°; N12 on C13 equatorial | 3.17